**Conformers (calculated, isolated molecules, atoms numbered as in the SMILES, hydrogens last, machine-learned potential, ±0.4 kJ/mol)**

C[Si](C)(C)O/N=C/[C@@H]1CCCS1

conformer,shape,ΔE (kJ/mol)
1,C1-Si2-O5-N6 -179°; Si2-O5-N6-C7 -178°; N6-C7-C8-C9 -123°,0.00
2,C1-Si2-O5-N6 -59°; Si2-O5-N6-C7 -178°; N6-C7-C8-C9 -125°,1.88
3,C1-Si2-O5-N6 62°; Si2-O5-N6-C7 -174°; N6-C7-C8-C9 -5°,2.18
4,C1-Si2-O5-N6 61°; Si2-O5-N6-C7 -180°; N6-C7-C8-C9 -5°,6.54

C[Si](C)(C)O/N=C\[C@@H]1CCCS1

conformer,shape,ΔE (kJ/mol)
1,C1-Si2-O5-N6 59°; Si2-O5-N6-C7 -175°; N6-C7-C8-C9 -133°,0.00
2,C1-Si2-O5-N6 180°; Si2-O5-N6-C7 -180°; N6-C7-C8-C9 -98°,0.18
3,C1-Si2-O5-N6 -60°; Si2-O5-N6-C7 180°; N6-C7-C8-C9 -92°,0.27
4,C1-Si2-O5-N6 -62°; Si2-O5-N6-C7 178°; N6-C7-C8-C9 -87°,0.42

Cc1ccc(C(C)C)nc1

conformer,shape,ΔE (kJ/mol)
1,C4-C5-C6-C7 118°,0.00
2,C4-C5-C6-C7 -62°,3.55